Computed electron affinities of radicals (isolated molecules, 298.15 K, from a machine-learned potential, ±0.4 kcal/mol)

| radical | anion | electron affinity (kcal/mol) |
| --- | --- | --- |
| [NH]CNCO | [NH-]CNCO | 25.7 |
| NC[N]CO | NC[N-]CO | 36.2 |
| NCNC[O] | NCNC[O-] | 52.5 |